Deprotonation enthalpies (calculated, gas phase, 298.15 K, from a machine-learned potential, ±0.02 eV)

OCC1CCN(Br)CC1:

ion formed: atom | deprotonation enthalpy (eV)
[O-]CC1CCN(Br)CC1: O | 15.952

CC(=O)Oc1nc(C(=O)O)cs1:

CC(=O)Oc1nc(C(=O)[O-])cs1: O | 14.576

NCCOCCN:

[NH-]CCOCCN: N | 16.846